Calculated conformers (gas phase, atoms numbered as in the SMILES, hydrogens last, machine-learned potential, ±0.1 kcal/mol)

COC(=O)n1nnc(/C=N/O)c1Cl:

conformer: shape, energy above the lowest (kcal/mol)
- 1: C1-O2-C3-O4 0°; O2-C3-N5-N6 0°; N7-C8-C9-N10 179°; C9-N10-O11-H18 180°, 0.00
- 2: C1-O2-C3-O4 0°; O2-C3-N5-N6 0°; N7-C8-C9-N10 1°; C9-N10-O11-H18 -180°, 1.29
- 3: C1-O2-C3-O4 0°; O2-C3-N5-N6 178°; N7-C8-C9-N10 -178°; C9-N10-O11-H18 -180°, 1.49
- 4: C1-O2-C3-O4 0°; O2-C3-N5-N6 -179°; N7-C8-C9-N10 -1°; C9-N10-O11-H18 180°, 2.91

N=C(Cl)Cc1ccccc1:

- 1: N1-C2-C4-C5 -110°; C2-C4-C5-C6 70°, 0.00
- 2: N1-C2-C4-C5 0°; C2-C4-C5-C6 88°, 1.63
- 3: N1-C2-C4-C5 114°; C2-C4-C5-C6 -73°, 3.49